Computed bond strengths (gas phase, 298.15 K, from a machine-learned potential, ±2 kJ/mol)

**C=NOC(=O)CS(C)(=O)=O**

bond  radicals formed                                 bond dissociation enthalpy (kJ/mol)
N-O   C=[N] + CS(=O)(=O)CC([O])=O                     219
C-S   [CH2]C(=O)ON=C + C[S](=O)=O                     274
C-O   C=N[O] + CS(=O)(=O)C[C]=O                       307
C-S   C=NOC(=O)C[S](=O)=O + methyl radical ([CH3])    311
C-C   C=NO[C]=O + [CH2]S(C)(=O)=O                     382
C-H   C=NOC(=O)[CH]S(C)(=O)=O + hydrogen atom ([H])   418
C-H   [CH2]S(=O)(=O)CC(=O)ON=C + hydrogen atom ([H])  438
C-H   [CH]=NOC(=O)CS(C)(=O)=O + hydrogen atom ([H])   440

**CC(C)(C)c1nccc(OC(F)(F)F)n1**

bond  radicals formed                                        bond dissociation enthalpy (kJ/mol)
C-C   methyl radical ([CH3]) + C[C](C)c1nccc(OC(F)(F)F)n1    314
C-O   CC(C)(C)c1nccc([O])n1 + F[C](F)F                       383
C-C   tert-butyl radical (C[C](C)C) + FC(F)(F)Oc1ccn[c]n1    420
C-H   [CH2]C(C)(C)c1nccc(OC(F)(F)F)n1 + hydrogen atom ([H])  429
C-H   CC(C)(C)c1n[c]cc(OC(F)(F)F)n1 + hydrogen atom ([H])    449
C-O   CC(C)(C)c1n[c]ccn1 + [O]C(F)(F)F                       458
C-H   CC(C)(C)c1nc[c]c(OC(F)(F)F)n1 + hydrogen atom ([H])    488
C-F   CC(C)(C)c1nccc(O[C](F)F)n1 + fluorine atom ([F])       529

**CC(=O)CC(C)(C)F**

bond  radicals formed                            bond dissociation enthalpy (kJ/mol)
C-C   [CH2]C(C)=O + C[C](C)F                     352
C-C   acetyl radical (C[C]=O) + [CH2]C(C)(C)F    353
C-C   methyl radical ([CH3]) + CC(C)(F)C[C]=O    355
C-C   C[C](F)CC(C)=O + methyl radical ([CH3])    379
C-H   CC(=O)[CH]C(C)(C)F + hydrogen atom ([H])   392
C-H   [CH2]C(=O)CC(C)(C)F + hydrogen atom ([H])  403
C-H   [CH2]C(C)(F)CC(C)=O + hydrogen atom ([H])  433
C-F   C[C](C)CC(C)=O + fluorine atom ([F])       483